Calculated forces (±0.2 kcal/mol/Å), one bond to hydrogen stretched or pressed. Atoms in the order of the SMILES, hydrogens last

| molecule | bond | relaxed length (Å) | length (Å) | force on H, away from its neighbour (kcal/mol/Å) | energy above the relaxed shape (kcal/mol) |
| --- | --- | --- | --- | --- | --- |
| CC(=O)N[C@H]1CC[C@H]([C@@H]2CO2)C1 | C5–H17 | 1.091 | 0.959 | 145.9 | 8.4 |